# Enthalpies of isomers (calculated, gas phase, 298.15 K)

## C5H15FOSi2 (±0.4 kcal/mol)

{"isomer": "C[Si](C)(C)[SiH2]OCCF", "enthalpy_above_the_lowest_of_these_kcal_per_mol": 1.6}
{"isomer": "C[Si](C)(C)CO[SiH2]CF", "enthalpy_above_the_lowest_of_these_kcal_per_mol": 0.0}

## C11H17NO2 (±0.6 kcal/mol)

{"isomer": "CCC1(OCc2cocn2)CCCC1", "enthalpy_above_the_lowest_of_these_kcal_per_mol": 22.0}
{"isomer": "Nc1ccc([C@H](CO)CCCO)cc1", "enthalpy_above_the_lowest_of_these_kcal_per_mol": 6.8}
{"isomer": "CC(C)(C)CC(O)(O)c1ccncc1", "enthalpy_above_the_lowest_of_these_kcal_per_mol": 0.0}
{"isomer": "CO[C@](O)(CN)Cc1ccc(C)cc1", "enthalpy_above_the_lowest_of_these_kcal_per_mol": 6.1}

## C7H13NO4 (±0.2 kcal/mol)

{"isomer": "CC(=O)N[C@H](O)[C@@H](O)C[C@H]1CO1", "enthalpy_above_the_lowest_of_these_kcal_per_mol": 0.0}
{"isomer": "CC(=O)N[C@H](O)[C@H](O)C[C@@H]1CO1", "enthalpy_above_the_lowest_of_these_kcal_per_mol": 0.2}
{"isomer": "CC(=O)N[C@H](O)[C@@H](O)C[C@@H]1CO1", "enthalpy_above_the_lowest_of_these_kcal_per_mol": 0.6}
{"isomer": "CC(=O)N[C@H](O)[C@H](O)C[C@H]1CO1", "enthalpy_above_the_lowest_of_these_kcal_per_mol": 0.2}